## Calculated bond dissociation enthalpies of N#CC(N)CO (isolated molecules, 298.15 K, ±1.8 kJ/mol)

bond: radicals formed | bond dissociation enthalpy (kJ/mol)
- C-C: [C]#N + N[CH]CO | 473
- O-H: N#CC(N)C[O] + hydrogen atom, [H] | 450
- N-H: N#CC([NH])CO + hydrogen atom, [H] | 431
- C-O: [CH2]C(N)C#N + hydroxyl radical, [OH] | 406
- C-H: N#CC(N)[CH]O + hydrogen atom, [H] | 398
- C-H: N#C[C](N)CO + hydrogen atom, [H] | 350
- C-N: N#C[CH]CO + amino radical, [NH2] | 338
- C-C: N#C[CH]N + [CH2]O | 304